## Interaction energies (calculated, isolated molecules, molecules kept rigid in the shapes that they have in contact, zero with the same shapes far apart, from a machine-learned potential, ±0.4 kJ/mol)

### NCB(O)O and formamide, NC=O, H···O

distance (Å)  energy (kJ/mol)
1.36          -31.6
1.56          -66.1
1.76          -73.8
1.96          -69.6
2.16          -60.9
2.46          -46.6
2.76          -34.5
3.26          -20.5
3.76          -12.5
4.76          -5.2
5.76          -2.4
7.76          -0.8

### ClCC1CCC1 and chlorobenzene, Clc1ccccc1, C···Cl

distance (Å)  energy (kJ/mol)
3.40          -10.9
3.60          -18.5
3.80          -20.2
4.00          -19.1
4.20          -16.9
4.50          -13.2
4.80          -10.0
5.30          -6.3
5.80          -4.0
6.80          -1.8
7.80          -1.0
9.80          -0.3

### CC(=O)[C@@H]1C=N1 and c1cnc[nH]1, C···N

distance (Å)  energy (kJ/mol)
2.78          -22.6
2.98          -36.7
3.18          -39.8
3.38          -37.9
3.58          -34.0
3.88          -27.5
4.18          -21.8
4.68          -14.8
5.18          -10.2
6.18          -5.4
7.18          -3.2
9.18          -1.4

### FC(F)CP and benzene, c1ccccc1, P···C

distance (Å)  energy (kJ/mol)
3.28          -10.1
3.48          -18.6
3.68          -20.6
3.88          -19.5
4.08          -17.1
4.38          -13.3
4.68          -10.0
5.18          -6.2
5.68          -3.9
6.68          -1.7
7.68          -0.9
9.68          -0.3